## Bonds broken and formed (calculated, gas phase, 298.15 K, bond dissociation enthalpies in kcal/mol, machine-learned potential, ±0.5 kcal/mol)

C=NC(=O)C[N+](=O)[O-] + N -> NC(=O)C[N+](=O)[O-] + C=N; broken C-N in C=NC(=O)C[N+](=O)[O-] 75.1, N-H in N 107.2; formed C-N in NC(=O)C[N+](=O)[O-] 101.9, N-H in C=N 87.8; ΔH 182.3 - 189.7 = -7.4 kcal/mol